Computed tautomers (gas phase, 298.15 K, machine-learned potential, ±1.7 kJ/mol):

tautomer A,tautomer B,ΔH (A to B) (kJ/mol),ΔG (A to B) (kJ/mol)
N=C1CCC(=N)O1,Nc1ccc(N)o1,42,40
N=C1CC=C(N)O1,Nc1ccc(N)o1,4,4
O=C1C=CC(=C(O)O)O1,O=C(O)c1ccc(O)o1,-34,-33
O=C1C=CC(C(=O)O)O1,O=C(O)c1ccc(O)o1,28,28
O=C1CC=C(C(=O)O)O1,O=C(O)c1ccc(O)o1,26,26
OCC1=CCC(=S)O1,OCc1ccc(S)o1,-17,-19
O=C1CCC(=S)O1,Oc1ccc(S)o1,81,81
OC1=CCC(=S)O1,Oc1ccc(S)o1,-7,-8
C=CC1OC(=N)C=C1O,C=Cc1oc(N)cc1O,-6,-7
C=CC1=C(O)CC(=N)O1,C=Cc1oc(N)cc1O,-14,-15
C=CC1OC(=N)CC1=O,C=Cc1oc(N)cc1O,17,17
CC=C1OC(=N)CC1=O,C=Cc1oc(N)cc1O,47,49
CCC1=CC(N)C(=O)O1,CCc1cc(N)c(O)o1,44,44